**Reaction energies, computed (gas phase, 298.15 K, machine-learned potential, ±0.03 eV)**

{"reaction": "COC(=O)CC=CC(=O)CC(C)C + Br = COC(=O)CC(Br)CC(=O)CC(C)C", "type": "addition of hydrogen bromide to the C=C bond", "reaction_enthalpy_ev": -0.681, "delta_g_ev": -0.185}
{"reaction": "COC(=O)CC=CC(=O)CC(C)C + O = COC(=O)CC=CC(O)(O)CC(C)C", "type": "hydration of the carbonyl group", "reaction_enthalpy_ev": -0.096, "delta_g_ev": 0.474}
{"reaction": "C=C(C)CC(C#N)=NO + C=CC=C = CC1(CC(C#N)=NO)CC=CCC1", "type": "Diels-Alder reaction with 1,3-butadiene", "reaction_enthalpy_ev": -1.687, "delta_g_ev": -0.992}
{"reaction": "C=C(C)CC(C#N)=NO + Br = CC(C)(Br)CC(C#N)=NO", "type": "addition of hydrogen bromide to the C=C bond", "reaction_enthalpy_ev": -0.774, "delta_g_ev": -0.253}
{"reaction": "COC(=O)c1cc(C)nc(N)c1 + ClCl = COC(=O)c1cc(N)nc(C)c1Cl + Cl", "type": "chlorination of the aromatic ring", "reaction_enthalpy_ev": -1.026, "delta_g_ev": -0.997}
{"reaction": "O=Cc1cccc(S(=O)(=O)NC[N+](=O)[O-])c1 + ClCl = O=Cc1cc(S(=O)(=O)NC[N+](=O)[O-])ccc1Cl + Cl", "type": "chlorination of the aromatic ring", "reaction_enthalpy_ev": -1.149, "delta_g_ev": -1.122}
{"reaction": "O=Cc1cccc(S(=O)(=O)NC[N+](=O)[O-])c1 + OO = O=C(O)c1cccc(S(=O)(=O)NC[N+](=O)[O-])c1 + O", "type": "oxidation of the C(=O)-H group with hydrogen peroxide", "reaction_enthalpy_ev": -3.788, "delta_g_ev": -3.722}
{"reaction": "CC(=O)OCCC=O + OO = CC(=O)OCCC(=O)O + O", "type": "oxidation of the C(=O)-H group with hydrogen peroxide", "reaction_enthalpy_ev": -3.857, "delta_g_ev": -3.805}
{"reaction": "CC(=O)OCCC=O + ClCl = CC(=O)OC(Cl)CC=O + Cl", "type": "chlorination of a saturated carbon", "reaction_enthalpy_ev": -1.308, "delta_g_ev": -1.278}
{"reaction": "Fc1ccc(C=C(c2ccncc2)C2CC2)cc1 + [H][H] = Fc1ccc(CC(c2ccncc2)C2CC2)cc1", "type": "hydrogenation of the C=C bond", "reaction_enthalpy_ev": -1.133, "delta_g_ev": -0.755}
{"reaction": "Fc1ccc(C=C(c2ccncc2)C2CC2)cc1 + ClCl = Fc1ccc(C=C(c2ccncc2)C2(Cl)CC2)cc1 + Cl", "type": "chlorination of a saturated carbon", "reaction_enthalpy_ev": -1.235, "delta_g_ev": -1.191}